# Bond strengths, computed (gas phase, 298.15 K, from a machine-learned potential, ±2 kJ/mol)

## NNCC(=O)c1ccc(Br)cc1C(F)(F)F

bond: radicals formed, bond dissociation enthalpy (kJ/mol)
C-N: [NH]N + [CH2]C(=O)c1ccc(Br)cc1C(F)(F)F, 260
N-N: [NH2] + [NH]CC(=O)c1ccc(Br)cc1C(F)(F)F, 279
C-C: [CH2]NN + O=[C]c1ccc(Br)cc1C(F)(F)F, 322
C-H: NN[CH]C(=O)c1ccc(Br)cc1C(F)(F)F + [H], 323
C-Br: NNCC(=O)c1cc[c]cc1C(F)(F)F + [Br], 342
N-H: N[N]CC(=O)c1ccc(Br)cc1C(F)(F)F + [H], 344
N-H: [NH]NCC(=O)c1ccc(Br)cc1C(F)(F)F + [H], 350
C-C: NNC[C]=O + FC(F)(F)c1[c]ccc(Br)c1, 395
C-C: NNCC(=O)c1[c]cc(Br)cc1 + F[C](F)F, 438
C-H: NNCC(=O)c1[c]cc(Br)cc1C(F)(F)F + [H], 472
C-H: NNCC(=O)c1c[c]c(Br)cc1C(F)(F)F + [H], 479
C-H: NNCC(=O)c1ccc(Br)[c]c1C(F)(F)F + [H], 482
C-F: NNCC(=O)c1ccc(Br)cc1[C](F)F + [F], 495

## OCCC(CO)CO

C-C: OC[CH]CCO + [CH2]O, 354
C-C: [CH2]O + [CH2]C(CO)CO, 360
C-C: [CH2]CO + OC[CH]CO, 375
C-H: O[CH]CC(CO)CO + [H], 391
C-H: O[CH]C(CO)CCO + [H], 391
C-O: [CH2]C(CO)CCO + [OH], 392
C-O: [OH] + [CH2]CC(CO)CO, 393
C-H: OCC[C](CO)CO + [H], 399
C-H: OC[CH]C(CO)CO + [H], 413
O-H: [O]CC(CO)CCO + [H], 434
O-H: [O]CCC(CO)CO + [H], 438